Calculated effects of one substituent (isolated molecules, 298.15 K, from a machine-learned potential, ±2 kJ/mol)

**Bond dissociation enthalpy**

substituent: molecule | product | bond dissociation enthalpy (kJ/mol)
- carbamoyl: NC(=O)c1ccncc1N | NC(=O)c1[c]cncc1N + [H] | 461.6
- tert-butyl: CC(C)(C)c1ccncc1N | CC(C)(C)c1[c]cncc1N + [H] | 463.5
- acetyl: CC(=O)c1ccncc1N | CC(=O)c1[c]cncc1N + [H] | 467.1
- isopropyl: CC(C)c1ccncc1N | CC(C)c1[c]cncc1N + [H] | 467.9
- ethyl: CCc1ccncc1N | CCc1[c]cncc1N + [H] | 470.0
- methylthio: CSc1ccncc1N | CSc1[c]cncc1N + [H] | 470.2
- dimethylamino: CN(C)c1ccncc1N | CN(C)c1[c]cncc1N + [H] | 470.7
- aminomethyl: NCc1ccncc1N | NCc1[c]cncc1N + [H] | 471.0
- hydroxymethyl: Nc1cnccc1CO | Nc1cnc[c]c1CO + [H] | 471.5
- benzyl: Nc1cnccc1Cc1ccccc1 | Nc1cnc[c]c1Cc1ccccc1 + [H] | 471.6
- methyl: Cc1ccncc1N | Cc1[c]cncc1N + [H] | 471.6
- H: 3-aminopyridine, Nc1cccnc1 | Nc1c[c]cnc1 + [H] | 471.7
- cyclopropyl: Nc1cnccc1C1CC1 | Nc1cnc[c]c1C1CC1 + [H] | 471.8
- methoxy: COc1ccncc1N | COc1[c]cncc1N + [H] | 472.0
- vinyl: C=Cc1ccncc1N | C=Cc1[c]cncc1N + [H] | 472.1
- phenyl: Nc1cnccc1-c1ccccc1 | Nc1cnc[c]c1-c1ccccc1 + [H] | 472.7
- acetamido: CC(=O)Nc1ccncc1N | CC(=O)Nc1[c]cncc1N + [H] | 473.4
- formyl: Nc1cnccc1C=O | Nc1cnc[c]c1C=O + [H] | 474.0
- amino: Nc1ccncc1N | Nc1[c]cncc1N + [H] | 474.3
- mercapto: Nc1cnccc1S | Nc1cnc[c]c1S + [H] | 475.2
- methoxycarbonyl: COC(=O)c1ccncc1N | COC(=O)c1[c]cncc1N + [H] | 475.2
- hydroxy: Nc1cnccc1O | Nc1cnc[c]c1O + [H] | 475.2
- carboxy: Nc1cnccc1C(=O)O | Nc1cnc[c]c1C(=O)O + [H] | 476.0
- bromo: Nc1cnccc1Br | Nc1cnc[c]c1Br + [H] | 476.3
- ethynyl: C#Cc1ccncc1N | C#Cc1[c]cncc1N + [H] | 477.0
- trifluoromethyl: Nc1cnccc1C(F)(F)F | Nc1cnc[c]c1C(F)(F)F + [H] | 477.6
- chloro: Nc1cnccc1Cl | Nc1cnc[c]c1Cl + [H] | 478.4
- cyano: N#Cc1ccncc1N | N#Cc1[c]cncc1N + [H] | 478.9
- acetoxy: CC(=O)Oc1ccncc1N | CC(=O)Oc1[c]cncc1N + [H] | 479.9
- methylsulfonyl: CS(=O)(=O)c1ccncc1N | CS(=O)(=O)c1[c]cncc1N + [H] | 481.2
- fluoro: Nc1cnccc1F | Nc1cnc[c]c1F + [H] | 481.9
- nitro: Nc1cnccc1[N+](=O)[O-] | Nc1cnc[c]c1[N+](=O)[O-] + [H] | 482.5

substituent: molecule | product | bond dissociation enthalpy (kJ/mol)
- dimethylamino: CC(=O)c1cc(N(C)C)no1 | CC(=O)c1[c]c(N(C)C)no1 + [H] | 507.6
- tert-butyl: CC(=O)c1cc(C(C)(C)C)no1 | CC(=O)c1[c]c(C(C)(C)C)no1 + [H] | 508.9
- phenyl: CC(=O)c1cc(-c2ccccc2)no1 | CC(=O)c1[c]c(-c2ccccc2)no1 + [H] | 509.4
- cyclopropyl: CC(=O)c1cc(C2CC2)no1 | CC(=O)c1[c]c(C2CC2)no1 + [H] | 509.5
- isopropyl: CC(=O)c1cc(C(C)C)no1 | CC(=O)c1[c]c(C(C)C)no1 + [H] | 509.7
- ethyl: CCc1cc(C(C)=O)on1 | CCc1[c]c(C(C)=O)on1 + [H] | 510.2
- vinyl: C=Cc1cc(C(C)=O)on1 | C=Cc1[c]c(C(C)=O)on1 + [H] | 510.6
- amino: CC(=O)c1cc(N)no1 | CC(=O)c1[c]c(N)no1 + [H] | 511.3
- aminomethyl: CC(=O)c1cc(CN)no1 | CC(=O)c1[c]c(CN)no1 + [H] | 511.6
- benzyl: CC(=O)c1cc(Cc2ccccc2)no1 | CC(=O)c1[c]c(Cc2ccccc2)no1 + [H] | 512.3
- H: CC(=O)c1ccno1 | CC(=O)c1[c]cno1 + [H] | 512.8
- acetoxy: CC(=O)Oc1cc(C(C)=O)on1 | CC(=O)Oc1[c]c(C(C)=O)on1 + [H] | 513.0
- hydroxymethyl: CC(=O)c1cc(CO)no1 | CC(=O)c1[c]c(CO)no1 + [H] | 513.8
- methylthio: CSc1cc(C(C)=O)on1 | CSc1[c]c(C(C)=O)on1 + [H] | 513.8
- mercapto: CC(=O)c1cc(S)no1 | CC(=O)c1[c]c(S)no1 + [H] | 514.3
- acetamido: CC(=O)Nc1cc(C(C)=O)on1 | CC(=O)Nc1[c]c(C(C)=O)on1 + [H] | 514.9
- ethynyl: C#Cc1cc(C(C)=O)on1 | C#Cc1[c]c(C(C)=O)on1 + [H] | 515.7
- methoxy: COc1cc(C(C)=O)on1 | COc1[c]c(C(C)=O)on1 + [H] | 515.9
- hydroxy: CC(=O)c1cc(O)no1 | CC(=O)c1[c]c(O)no1 + [H] | 516.6
- bromo: CC(=O)c1cc(Br)no1 | CC(=O)c1[c]c(Br)no1 + [H] | 517.3
- chloro: CC(=O)c1cc(Cl)no1 | CC(=O)c1[c]c(Cl)no1 + [H] | 517.7
- methoxycarbonyl: COC(=O)c1cc(C(C)=O)on1 | COC(=O)c1[c]c(C(C)=O)on1 + [H] | 518.6
- acetyl: CC(=O)c1cc(C(C)=O)on1 | CC(=O)c1[c]c(C(C)=O)on1 + [H] | 518.7
- fluoro: CC(=O)c1cc(F)no1 | CC(=O)c1[c]c(F)no1 + [H] | 518.8
- formyl: CC(=O)c1cc(C=O)no1 | CC(=O)c1[c]c(C=O)no1 + [H] | 518.8
- trifluoromethyl: CC(=O)c1cc(C(F)(F)F)no1 | CC(=O)c1[c]c(C(F)(F)F)no1 + [H] | 518.8
- carboxy: CC(=O)c1cc(C(=O)O)no1 | CC(=O)c1[c]c(C(=O)O)no1 + [H] | 519.1
- cyano: CC(=O)c1cc(C#N)no1 | CC(=O)c1[c]c(C#N)no1 + [H] | 519.2
- carbamoyl: CC(=O)c1cc(C(N)=O)no1 | CC(=O)c1[c]c(C(N)=O)no1 + [H] | 520.1
- methylsulfonyl: CC(=O)c1cc(S(C)(=O)=O)no1 | CC(=O)c1[c]c(S(C)(=O)=O)no1 + [H] | 521.0
- nitro: CC(=O)c1cc([N+](=O)[O-])no1 | CC(=O)c1[c]c([N+](=O)[O-])no1 + [H] | 522.8

**Deprotonation enthalpy**

substituent: molecule | product | deprotonation enthalpy (kJ/mol)
- 4-nitrophenyl: CC(N)c1ccc([N+](=O)[O-])cc1 | CC([NH-])c1ccc([N+](=O)[O-])cc1 | 1570.0
- 2-hydroxyethyl: CC(N)CCO | CC([NH-])CCO | 1585.1
- 4-cyanophenyl: CC(N)c1ccc(C#N)cc1 | CC([NH-])c1ccc(C#N)cc1 | 1586.1
- acetamido: CC(=O)NC(C)N | CC(=O)NC(C)[NH-] | 1592.1
- cyanomethyl: CC(N)CC#N | CC([NH-])CC#N | 1597.4
- acetyl: CC(=O)C(C)N | CC(=O)C(C)[NH-] | 1601.4
- hydroxymethyl: CC(N)CO | CC([NH-])CO | 1602.4
- 4-pyridyl: CC(N)c1ccncc1 | CC([NH-])c1ccncc1 | 1604.6
- hydroxy: CC(N)O | CC([NH-])O | 1605.3
- trifluoromethyl: CC(N)C(F)(F)F | CC([NH-])C(F)(F)F | 1606.3
- 4-chlorophenyl: CC(N)c1ccc(Cl)cc1 | CC([NH-])c1ccc(Cl)cc1 | 1608.0
- dimethylphosphino: CC(N)P(C)C | CC([NH-])P(C)C | 1609.1
- difluoromethyl: CC(N)C(F)F | CC([NH-])C(F)F | 1612.1
- methoxy: COC(C)N | COC(C)[NH-] | 1613.9
- 2-thienyl: CC(N)c1cccs1 | CC([NH-])c1cccs1 | 1616.3
- silyl: CC(N)[SiH3] | CC([NH-])[SiH3] | 1617.9
- methoxycarbonyl: COC(=O)C(C)N | COC(=O)C(C)[NH-] | 1619.5
- fluoromethyl: CC(N)CF | CC([NH-])CF | 1626.5
- phenyl: CC(N)c1ccccc1 | CC([NH-])c1ccccc1 | 1626.6
- 4-methylphenyl: Cc1ccc(C(C)N)cc1 | Cc1ccc(C(C)[NH-])cc1 | 1629.3
- 4-methoxyphenyl: COc1ccc(C(C)N)cc1 | COc1ccc(C(C)[NH-])cc1 | 1629.6
- 2-furyl: CC(N)c1ccco1 | CC([NH-])c1ccco1 | 1629.7
- aminomethyl: CC(N)CN | CC([NH-])CN | 1630.6
- dimethylamino: CC(N)N(C)C | CC([NH-])N(C)C | 1630.6
- trimethylsilyl: CC(N)[Si](C)(C)C | CC([NH-])[Si](C)(C)C | 1632.2
- propargyl: C#CCC(C)N | C#CCC(C)[NH-] | 1632.7
- 4-aminophenyl: CC(N)c1ccc(N)cc1 | CC([NH-])c1ccc(N)cc1 | 1634.4
- amino: CC(N)N | CC([NH-])N | 1634.5
- benzyl: CC(N)Cc1ccccc1 | CC([NH-])Cc1ccccc1 | 1635.3
- vinyl: C=CC(C)N | C=CC(C)[NH-] | 1636.9
- isopropenyl: C=C(C)C(C)N | C=C(C)C(C)[NH-] | 1637.2
- allyl: C=CCC(C)N | C=CCC(C)[NH-] | 1638.5
- tert-butyl: CC(N)C(C)(C)C | CC([NH-])C(C)(C)C | 1642.9
- propynyl: CC#CC(C)N | CC#CC(C)[NH-] | 1643.2
- cyclobutyl: CC(N)C1CCC1 | CC([NH-])C1CCC1 | 1645.8
- cyclopropyl: CC(N)C1CC1 | CC([NH-])C1CC1 | 1646.5
- isopropyl: CC(C)C(C)N | CC(C)C(C)[NH-] | 1647.3
- methoxymethyl: COCC(C)N | COCC(C)[NH-] | 1649.0
- methyl: CC(C)N | CC(C)[NH-] | 1657.6
- H: ethylamine, CCN | CC[NH-] | 1666.8